# Computed bonds broken and formed (isolated molecules, 298.15 K, bond dissociation enthalpies in kJ/mol, machine-learned potential, ±2 kJ/mol)

COC(=O)CC(=O)OCC(N)=O + hydrogen sulfide (S) → NC(=O)CS + COC(=O)CC(=O)O
Broken: C-O in COC(=O)CC(=O)OCC(N)=O 374.4, S-H in hydrogen sulfide (S) 380.5
Formed: C-S in NC(=O)CS 299.2, O-H in COC(=O)CC(=O)O 465.2
ΔH = 754.9 - 764.4 = -9.5 kJ/mol

COC(=O)CC(=O)OCC1CC1 + ammonia (N) → NCC(=O)OCC1CC1 + methyl formate (COC=O)
Broken: C-C in COC(=O)CC(=O)OCC1CC1 366.3, N-H in ammonia (N) 448.6
Formed: C-N in NCC(=O)OCC1CC1 345.1, C-H in methyl formate (COC=O) 415.9
ΔH = 814.9 - 761.0 = 53.9 kJ/mol

COC(=O)CC(=O)OCCl + hydrogen bromide (Br) → bromomethane (CBr) + O=C(O)CC(=O)OCCl
Broken: C-O in COC(=O)CC(=O)OCCl 373.6, Br-H in hydrogen bromide (Br) 364.7
Formed: C-Br in bromomethane (CBr) 293.5, O-H in O=C(O)CC(=O)OCCl 464.8
ΔH = 738.3 - 758.3 = -20.0 kJ/mol

COC(=O)CC(=O)OCF + methane (C) → COC(=O)CC(=O)OC + fluoromethane (CF)
Broken: O-C in COC(=O)CC(=O)OCF 397.6, C-H in methane (C) 438.0
Formed: O-C in COC(=O)CC(=O)OC 371.9, C-H in fluoromethane (CF) 422.7
ΔH = 835.6 - 794.6 = 41.0 kJ/mol

COC(=O)CC(=O)OCS + hydrogen peroxide (OO) → COC(=O)CC(=O)OO + OCS
Broken: O-C in COC(=O)CC(=O)OCS 352.8, O-O in hydrogen peroxide (OO) 209.5
Formed: O-O in COC(=O)CC(=O)OO 193.4, C-O in OCS 372.7
ΔH = 562.3 - 566.1 = -3.8 kJ/mol